## Enthalpies of isomers (computed, gas phase, 298.15 K)

### C12H16N2Si (±3 kJ/mol)

| isomer | enthalpy above the lowest of these (kJ/mol) |
| --- | --- |
| C[Si](C)(C)c1cc(-c2ccccc2)[nH]n1 | 0 |
| C[Si](C)(C)[N@@]1C[C@@H]1c1ccc(C#N)cc1 | 31 |
| C[Si](C)(C)[C@@H]1CN1c1ccc(C#N)cc1 | 104 |

### C6H6BrNO2S (±2 kJ/mol)

| isomer | enthalpy above the lowest of these (kJ/mol) |
| --- | --- |
| NS(=O)(=O)c1ccc(Br)cc1 | 0 |
| NS(=O)(=O)c1ccccc1Br | 9 |
| CSc1oc(Br)cc1C(N)=O | 10 |
| CS(=O)(=O)c1cccnc1Br | 53 |

### C5H8ClNO3 (±0.8 kJ/mol)

| isomer | enthalpy above the lowest of these (kJ/mol) |
| --- | --- |
| O=C(O)[C@@H](CCl)N[C@H]1CO1 | 0 |
| O=C(O)[C@@H](CCl)N[C@@H]1CO1 | 0 |

### C13H19FN4O4S (±4 kJ/mol)

| isomer | enthalpy above the lowest of these (kJ/mol) |
| --- | --- |
| NN(COCc1cc(F)ns1)C(=O)[C@@H]1OCN[C@@H]2CCCO[C@@H]21 | 0 |
| CCO[C@@]1(S(=O)(=O)N[C@@H]2Cc3nc(F)cnc32)CC[C@H](OC)N1 | 31 |